Reaction energies (calculated, isolated molecules, 298.15 K, ±1.7 to 5 kJ/mol)

reaction	reaction enthalpy (kJ/mol)	Gibbs energy of reaction (kJ/mol)
Clc1ccnc(C2CC2)c1 + ClCl -> Clc1ccnc(C2CC2Cl)c1 + Cl	-118	-115
Clc1ccnc(C2CC2)c1 + [H][H] -> CCCc1cc(Cl)ccn1	-143	-111
Clc1ccnc(C2CC2)c1 + ClCl -> Clc1ccnc(C2(Cl)CC2)c1 + Cl	-117	-113
Clc1ccnc(C2CC2)c1 + [H][H] -> CC(C)c1cc(Cl)ccn1	-149	-116
Clc1ccnc(C2CC2)c1 + O[N+](=O)[O-] -> O=[N+]([O-])c1cc(Cl)cc(C2CC2)n1 + O	-119	-113
Clc1ccnc(C2CC2)c1 + O[N+](=O)[O-] -> O=[N+]([O-])c1c(Cl)ccnc1C1CC1 + O	-90	-85
Clc1ccnc(C2CC2)c1 + ClCl -> Clc1ccnc(C2CC2)c1Cl + Cl	-109	-106
Clc1ccnc(C2CC2)c1 + ClCl -> Clc1cnc(C2CC2)cc1Cl + Cl	-104	-102
O=[N+]([O-])C1CCC(c2ccccc2)CC1[N+](=O)[O-] + ClCl -> O=[N+]([O-])C1CCC(c2ccccc2)C(Cl)C1[N+](=O)[O-] + Cl	-110	-108
O=[N+]([O-])C1CCC(c2ccccc2)CC1[N+](=O)[O-] + ClCl -> O=[N+]([O-])C1CCC(c2ccc(Cl)cc2)CC1[N+](=O)[O-] + Cl	-113	-109
O=[N+]([O-])C1CCC(c2ccccc2)CC1[N+](=O)[O-] + O[N+](=O)[O-] -> O=[N+]([O-])c1cccc(C2CCC([N+](=O)[O-])C([N+](=O)[O-])C2)c1 + O	-118	-109
O=[N+]([O-])C1CCC(c2ccccc2)CC1[N+](=O)[O-] + 3 [H][H] -> NC1CCC(c2ccccc2)CC1[N+](=O)[O-] + 2 O	-445	-431
O=[N+]([O-])C1CCC(c2ccccc2)CC1[N+](=O)[O-] + ClCl -> O=[N+]([O-])C1CC(c2ccccc2)CC(Cl)C1[N+](=O)[O-] + Cl	-111	-109
O=[N+]([O-])C1CCC(c2ccccc2)CC1[N+](=O)[O-] + 3 [H][H] -> NC1CC(c2ccccc2)CCC1[N+](=O)[O-] + 2 O	-446	-432
O=[N+]([O-])C1CCC(c2ccccc2)CC1[N+](=O)[O-] + O[N+](=O)[O-] -> O=[N+]([O-])c1ccccc1C1CCC([N+](=O)[O-])C([N+](=O)[O-])C1 + O	-113	-105
O=[N+]([O-])C1CCC(c2ccccc2)CC1[N+](=O)[O-] + ClCl -> O=[N+]([O-])C1CCC(c2ccccc2Cl)CC1[N+](=O)[O-] + Cl	-120	-117
CC(C)c1cccc(S(=O)(=O)NCC2CC2)c1 + ClCl -> CC(C)c1cc(Cl)cc(S(=O)(=O)NCC2CC2)c1 + Cl	-121	-118
CC(C)c1cccc(S(=O)(=O)NCC2CC2)c1 + [H][H] -> CCCCNS(=O)(=O)c1cccc(C(C)C)c1	-148	-115
CC(C)c1cccc(S(=O)(=O)NCC2CC2)c1 + O[N+](=O)[O-] -> CC(C)c1cc([N+](=O)[O-])cc(S(=O)(=O)NCC2CC2)c1 + O	-118	-112
CC(C)c1cccc(S(=O)(=O)NCC2CC2)c1 + ClCl -> CC(C)c1cccc(S(=O)(=O)NCC2CC2)c1Cl + Cl	-110	-105
CC(C)c1cccc(S(=O)(=O)NCC2CC2)c1 + O[N+](=O)[O-] -> CC(C)c1cccc(S(=O)(=O)NCC2CC2)c1[N+](=O)[O-] + O	-102	-93
CC(C)c1cccc(S(=O)(=O)NCC2CC2)c1 + C -> CC + CCc1cccc(S(=O)(=O)NCC2CC2)c1	17	11
CC(C)c1cccc(S(=O)(=O)NCC2CC2)c1 + [H][H] -> CC(C)CNS(=O)(=O)c1cccc(C(C)C)c1	-156	-122
CC(C)c1cccc(S(=O)(=O)NCC2CC2)c1 + ClCl -> CC(C)(Cl)c1cccc(S(=O)(=O)NCC2CC2)c1 + Cl	-129	-123
NCc1cnc(S)nc1 + ClCl -> NCc1cnc(S)nc1Cl + Cl	-131	-128
NCc1cnc(S)nc1 + O[N+](=O)[O-] -> NCc1cnc(S)nc1[N+](=O)[O-] + O	-109	-103
NCc1cnc(S)nc1 + C -> CN + Cc1cnc(S)nc1	16	6
NCc1cnc(S)nc1 + ClCl -> NC(Cl)c1cnc(S)nc1 + Cl	-140	-135
NC(=O)O + CN -> CNC(N)=O + O	-16	-12
NC(=O)O + CO -> COC(N)=O + O	-18	-13
NC(=O)O + O -> N + O=C(O)O	18	21
[N-]=[N+]=CC1CCCC1CN + O -> NCC1CCCC1CO + N#N	-254	-246
[N-]=[N+]=CC1CCCC1CN + C -> C=[N+]=[N-] + CC1CCCC1CN	14	10
[N-]=[N+]=CC1CCCC1CN + C -> CC1CCCC1C=[N+]=[N-] + CN	18	10
[N-]=[N+]=CC1CCCC1CN + ClCl -> [N-]=[N+]=CC1C(Cl)CCC1CN + Cl	-136	-130
[N-]=[N+]=CC1CCCC1CN + ClCl -> [N-]=[N+]=CC1CC(Cl)CC1CN + Cl	-132	-126